# Calculated enthalpies of isomers (isolated molecules, 298.15 K)

## C11H15NOS (±0.03 eV)

isomer,relative enthalpy (eV)
O[C@@H](c1cncs1)[C@H]1CC[C@@H]2C[C@@H]2C1,1.494
CS[C@@H]1CN(c2ccccc2)CCO1,1.275
CC(C)(C)[C@@H]1NC(=O)[C@H]1c1cccs1,0.669
CC[C@@H](NC(=O)c1ccccc1)SC,0.000

## C3H7NO5S (±0.02 eV)

isomer,relative enthalpy (eV)
CS(=O)(=O)CCO[N+](=O)[O-],4.851
CS(=O)(=O)COC[N+](=O)[O-],4.324
COS(=O)(=O)OCC(N)=O,0.631
CC(=O)NCOS(=O)(=O)O,0.000

## C16H22FN3O2 (±0.014 eV)

isomer,relative enthalpy (eV)
CCN1CNC[C@@H]2CC[C@@H](F)[C@H](C(=O)Oc3ccccn3)[C@@H]21,0.353
CCN1CNC[C@@H]2CC[C@@H](F)[C@@H](C(=O)Oc3ccccn3)[C@H]21,0.239
CCN1CNC[C@@H]2CC[C@@H](F)[C@@H](C(=O)Oc3ccccn3)[C@@H]21,0.165
CCN1CNC[C@@H]2CC[C@@H](F)[C@H](C(=O)Oc3ccccn3)[C@H]21,0.000

## C4H6ClNO (±0.007 eV)

isomer,relative enthalpy (eV)
O/N=C\C=C/CCl,0.119
O/N=C/C=C\CCl,0.075
O/N=C\C=C\CCl,0.034
O/N=C/C=C/CCl,0.000

## C16H22NO6P (±0.015 eV)

isomer,relative enthalpy (eV)
CC(=O)N/C(=C/c1cccc(CCOC(=O)O)c1CO)[P@@](C)CO,0.031
CC(=O)N/C(=C\c1cccc(CCOC(=O)O)c1CO)[P@@](C)CO,0.000

## C17H23Cl2N3O (±0.014 eV)

isomer,relative enthalpy (eV)
Cc1cccc(NC(=O)N[C@@]23CCC[C@@H](Cl)[C@H]2CCN3CCl)c1,0.216
Cc1cccc(NC(=O)N[C@@]23CCC[C@H](Cl)[C@@H]2CCN3CCl)c1,0.182
Cc1cccc(NC(=O)N[C@@]23CCC[C@H](Cl)[C@H]2CCN3CCl)c1,0.163
Cc1cccc(NC(=O)N[C@@]23CCC[C@@H](Cl)[C@@H]2CCN3CCl)c1,0.000

## C10H17N3 (±0.01 eV)

isomer,relative enthalpy (eV)
C[C@@H]1CCC[C@@H]1[C@H](C)c1cnn[nH]1,0.043
C[C@@H]1CCC[C@@H]1[C@@H](C)c1cnn[nH]1,0.038
C[C@@H]1CCC[C@H]1[C@H](C)c1cnn[nH]1,0.007
C[C@@H]1CCC[C@H]1[C@@H](C)c1cnn[nH]1,0.000

## C6H12O2Si (±0.008 eV)

isomer,relative enthalpy (eV)
CCC(=O)/C=C\[C@@H](O)[SiH3],0.010
CCC(=O)/C=C/[C@@H](O)[SiH3],0.000